Torsional energies of C#CCC1=CCCS1(=O)=O, computed (gas phase, the rest relaxed at each angle, atoms numbered as in the SMILES, hydrogens last, machine-learned potential, ±0.4 kJ/mol)

C2-C3-C4-C5 angle (degrees): relative energy (kJ/mol)
0: 0
60: 11
120: 12
180: 23
240: 12
300: 11